Deprotonation enthalpies, computed (isolated molecules, 298.15 K, machine-learned potential, ±1.9 kJ/mol):

CC(=O)CC(C)(C)F

ion formed            atom  deprotonation enthalpy (kJ/mol)
CC(=O)[CH-]C(C)(C)F   C     1504
[CH2-]C(=O)CC(C)(C)F  C     1509

C=CCNC(=O)CC

ion formed        atom  deprotonation enthalpy (kJ/mol)
C=CC[N-]C(=O)CC   N     1496
C=CCNC(=O)[CH-]C  C     1569

CC(Cl)CO

ion formed   atom  deprotonation enthalpy (kJ/mol)
CC(Cl)C[O-]  O     1536

NCCC(=O)CS

ion formed      atom  deprotonation enthalpy (kJ/mol)
NCCC(=O)C[S-]   S     1434
NCCC(=O)[CH-]S  C     1478
NC[CH-]C(=O)CS  C     1486

NCC1CCC(CO)C1

ion formed         atom  deprotonation enthalpy (kJ/mol)
NCC1CCC(C[O-])C1   O     1562
[NH-]CC1CCC(CO)C1  N     1642

CS(=O)(=O)CN=CCF

ion formed             atom  deprotonation enthalpy (kJ/mol)
CS(=O)(=O)[CH-]N=CCF   C     1464
[CH2-]S(=O)(=O)CN=CCF  C     1511

Cc1c[nH]cc1CN

ion formed         atom  deprotonation enthalpy (kJ/mol)
Cc1c[n-]cc1CN      N     1491
Cc1c[nH]cc1C[NH-]  N     1663

C#CC(O)CC(F)F

ion formed        atom  deprotonation enthalpy (kJ/mol)
C#CC([O-])CC(F)F  O     1500
[C-]#CC(O)CC(F)F  C     1524